Calculated positions (Å) and forces (eV/Å, ±0.009), a distorted molecule. Atoms in the order of the SMILES, hydrogens last

O=C1OC[C@H]([N+](=O)[O-])[C@H]1c1ccc(Cl)cc1

Energy above the relaxed shape: 0.557 eV

{"atoms": ["O", "C", "O", "C", "C", "N", "O", "O", "C", "C", "C", "C", "C", "Cl", "C", "C", "H", "H", "H", "H", "H", "H", "H", "H"],
 "positions": [[-2.159, -2.179, 0.214], [-1.88, -1.131, 0.744], [-2.368, -0.752, 1.941], [-1.856, 0.487, 2.317], [-0.603, 0.726, 1.502], [-0.424, 2.207, 1.281], [0.532, 2.694, 1.866], [-1.226, 2.862, 0.569], [-1.006, 0.042, 0.21], [0.159, -0.352, -0.677], [0.555, 0.509, -1.75], [1.654, 0.156, -2.51], [2.419, -0.986, -2.178], [3.774, -1.373, -3.173], [2.046, -1.807, -1.181], [0.891, -1.505, -0.434], [-1.659, 0.485, 3.411], [-2.681, 1.278, 2.147], [0.255, 0.396, 1.908], [-1.726, 0.683, -0.36], [0.027, 1.405, -1.909], [2.02, 0.854, -3.288], [2.569, -2.727, -1.011], [0.588, -2.202, 0.368]],
 "forces": [[0.395, 1.229, 0.632], [0.054, -0.58, -1.158], [-0.197, -1.066, 0.001], [-1.324, 2.099, 1.921], [-3.939, 1.933, -2.464], [-0.438, 1.224, -0.466], [-0.175, -0.015, -0.149], [1.142, -1.49, 1.094], [0.022, -0.824, -0.901], [-0.086, 0.478, -0.537], [0.462, -2.012, 1.232], [0.801, 0.842, -0.188], [-0.28, 1.48, -1.688], [0.163, -0.01, 0.013], [-1.089, -0.903, 1.221], [0.098, -0.322, 0.513], [-0.086, -0.163, -0.712], [1.51, -0.964, -0.024], [2.87, -1.152, 1.399], [0.598, -0.288, 0.574], [-0.555, 0.928, -0.362], [-0.318, -0.736, 0.446], [0.225, -0.162, 0.173], [0.15, 0.474, -0.568]]}